**Conformers, calculated (isolated molecules, atoms numbered as in the SMILES, hydrogens last, ±0.4 kJ/mol)**

CC(=O)N[C@@H]1OC[C@@H](SCc2ccc(C(=O)O)c3ccccc23)S1:

conformer: shape | ΔE (kJ/mol)
1: C1-C2-N4-C5 174°; C2-N4-C5-O6 -105°; C7-C8-S9-C10 63°; C8-S9-C10-C11 160°; S9-C10-C11-C12 102° | 0.00
2: C1-C2-N4-C5 -180°; C2-N4-C5-O6 -105°; C7-C8-S9-C10 -162°; C8-S9-C10-C11 -56°; S9-C10-C11-C12 107° | 0.21
3: C1-C2-N4-C5 179°; C2-N4-C5-O6 -106°; C7-C8-S9-C10 -162°; C8-S9-C10-C11 -56°; S9-C10-C11-C12 107° | 0.24
4: C1-C2-N4-C5 180°; C2-N4-C5-O6 -94°; C7-C8-S9-C10 81°; C8-S9-C10-C11 -54°; S9-C10-C11-C12 121° | 4.06
5: C1-C2-N4-C5 -179°; C2-N4-C5-O6 -90°; C7-C8-S9-C10 -73°; C8-S9-C10-C11 180°; S9-C10-C11-C12 103° | 9.31

CC(=O)N[C@@H]1OC[C@H](SCc2ccc(C(=O)O)c3ccccc23)S1:

1: C1-C2-N4-C5 171°; C2-N4-C5-O6 -106°; C7-C8-S9-C10 -77°; C8-S9-C10-C11 73°; S9-C10-C11-C12 32° | 0.00
2: C1-C2-N4-C5 180°; C2-N4-C5-O6 -110°; C7-C8-S9-C10 73°; C8-S9-C10-C11 53°; S9-C10-C11-C12 -108° | 1.79
3: C1-C2-N4-C5 -178°; C2-N4-C5-O6 -96°; C7-C8-S9-C10 -57°; C8-S9-C10-C11 -70°; S9-C10-C11-C12 -51° | 4.12
4: C1-C2-N4-C5 177°; C2-N4-C5-O6 -106°; C7-C8-S9-C10 -49°; C8-S9-C10-C11 -67°; S9-C10-C11-C12 125° | 5.42
5: C1-C2-N4-C5 -176°; C2-N4-C5-O6 -92°; C7-C8-S9-C10 78°; C8-S9-C10-C11 54°; S9-C10-C11-C12 -109° | 5.83

CC(=O)N[C@@H]1OC[C@@H]2[C@@H]3CC[C@H]3CCCC[C@@H]21:

1: C1-C2-N4-C5 178°; C2-N4-C5-O6 -167° | 0.00
2: C1-C2-N4-C5 173°; C2-N4-C5-O6 -157° | 0.03
3: C1-C2-N4-C5 173°; C2-N4-C5-O6 -121° | 0.95
4: C1-C2-N4-C5 171°; C2-N4-C5-O6 -118° | 1.23
5: C1-C2-N4-C5 -18°; C2-N4-C5-O6 -82° | 5.66

CC(=O)N[C@@H]1OC[C@@H]2[C@H]1CCCC[C@@H]1CC[C@@H]12:

1: C1-C2-N4-C5 172°; C2-N4-C5-O6 -124° | 0.00
2: C1-C2-N4-C5 -171°; C2-N4-C5-O6 76° | 0.19
3: C1-C2-N4-C5 -16°; C2-N4-C5-O6 -71° | 0.51
4: C1-C2-N4-C5 172°; C2-N4-C5-O6 -163° | 3.52
5: C1-C2-N4-C5 171°; C2-N4-C5-O6 -165° | 3.88

CC(=O)N[C@@H]1OC[C@@H]2[C@H]3CC[C@@H]3CCCC[C@@H]21:

1: C1-C2-N4-C5 172°; C2-N4-C5-O6 -147° | 0.00
2: C1-C2-N4-C5 168°; C2-N4-C5-O6 -145° | 0.03
3: C1-C2-N4-C5 173°; C2-N4-C5-O6 -147° | 0.17
4: C1-C2-N4-C5 175°; C2-N4-C5-O6 -170° | 4.57
5: C1-C2-N4-C5 172°; C2-N4-C5-O6 -136° | 7.69

CC(=O)N[C@@H]1OC[C@@H]2[C@H]3CC[C@H]3CCCC[C@@H]21:

1: C1-C2-N4-C5 168°; C2-N4-C5-O6 -143° | 0.00
2: C1-C2-N4-C5 173°; C2-N4-C5-O6 -145° | 0.26
3: C1-C2-N4-C5 172°; C2-N4-C5-O6 -142° | 9.33
4: C1-C2-N4-C5 167°; C2-N4-C5-O6 -139° | 9.47
5: C1-C2-N4-C5 176°; C2-N4-C5-O6 -167° | 10.61